Reaction energies (calculated, gas phase, 298.15 K, machine-learned potential, ±0.03 eV):

reaction: type, ΔH (eV), ΔG (eV)
CP(C)c1nc[nH]c1Cl + Cl = CP(C)c1c[nH]cn1 + ClCl: reverse of the chlorination of the aromatic ring, 1.116, 1.090
CP(C)c1nn[nH]c1Cl + Cl = CP(C)c1c[nH]nn1 + ClCl: reverse of the chlorination of the aromatic ring, 1.061, 1.036
CP(C)c1c(NN)nnc(Br)c1Cl + Cl = CP(C)c1cc(Br)nnc1NN + ClCl: reverse of the chlorination of the aromatic ring, 1.000, 0.988
CP(C)c1n[nH]c(F)c1Cl + Cl = CP(C)c1cc(F)[nH]n1 + ClCl: reverse of the chlorination of the aromatic ring, 1.075, 1.056
CP(CCl)c1cc(N)[nH]n1 + Cl = CP(C)c1cc(N)[nH]n1 + ClCl: reverse of the chlorination of a saturated carbon, 1.167, 1.134